Computed bond strengths (isolated molecules, 298.15 K, ±0.5 kcal/mol):

**CC(C)CC(=O)C=CCCN**

| bond | radicals formed | bond dissociation enthalpy (kcal/mol) |
| --- | --- | --- |
| C-H | CC(C)CC(=O)[C]=CCCN + hydrogen atom ([H]) | 108.6 |
| C-H | CC(C)CC(=O)C=[C]CCN + hydrogen atom ([H]) | 107.2 |
| C-C | [CH]=CC(=O)CC(C)C + [CH2]CN | 101.9 |
| C-H | [CH2]C(C)CC(=O)C=CCCN + hydrogen atom ([H]) | 101.9 |
| N-H | CC(C)CC(=O)C=CCC[NH] + hydrogen atom ([H]) | 100.3 |
| C-H | C[C](C)CC(=O)C=CCCN + hydrogen atom ([H]) | 97.1 |
| C-C | CC(C)C[C]=O + [CH]=CCCN | 96.5 |
| C-H | CC(C)CC(=O)C=CC[CH]N + hydrogen atom ([H]) | 91.9 |
| C-H | CC(C)[CH]C(=O)C=CCCN + hydrogen atom ([H]) | 91.4 |
| C-C | methyl radical ([CH3]) + C[CH]CC(=O)C=CCCN | 88.4 |
| C-N | [CH2]CC=CC(=O)CC(C)C + amino radical ([NH2]) | 86.5 |
| C-H | CC(C)CC(=O)C=C[CH]CN + hydrogen atom ([H]) | 84.1 |
| C-C | [CH2]C(C)C + NCCC=C[C]=O | 83.6 |
| C-C | isopropyl radical (C[CH]C) + [CH2]C(=O)C=CCCN | 82.9 |
| C-C | [CH2]C=CC(=O)CC(C)C + [CH2]N | 65.5 |

**CC(C)CC(=O)C=CCCc1ccccc1**

| bond | radicals formed | bond dissociation enthalpy (kcal/mol) |
| --- | --- | --- |
| C-H | CC(C)CC(=O)C=CCCc1cc[c]cc1 + hydrogen atom ([H]) | 112.9 |
| C-H | CC(C)CC(=O)C=CCCc1c[c]ccc1 + hydrogen atom ([H]) | 112.5 |
| C-H | CC(C)CC(=O)C=CCCc1[c]cccc1 + hydrogen atom ([H]) | 112.3 |
| C-H | CC(C)CC(=O)[C]=CCCc1ccccc1 + hydrogen atom ([H]) | 107.7 |
| C-H | CC(C)CC(=O)C=[C]CCc1ccccc1 + hydrogen atom ([H]) | 107.4 |
| C-C | [CH2]CC=CC(=O)CC(C)C + phenyl radical ([c]1ccccc1) | 104.2 |
| C-C | [CH]=CC(=O)CC(C)C + [CH2]Cc1ccccc1 | 102.8 |
| C-H | [CH2]C(C)CC(=O)C=CCCc1ccccc1 + hydrogen atom ([H]) | 101.9 |
| C-C | CC(C)C[C]=O + [CH]=CCCc1ccccc1 | 97.6 |
| C-H | C[C](C)CC(=O)C=CCCc1ccccc1 + hydrogen atom ([H]) | 95.8 |
| C-H | CC(C)[CH]C(=O)C=CCCc1ccccc1 + hydrogen atom ([H]) | 92.2 |
| C-H | CC(C)CC(=O)C=CC[CH]c1ccccc1 + hydrogen atom ([H]) | 89.8 |
| C-C | methyl radical ([CH3]) + C[CH]CC(=O)C=CCCc1ccccc1 | 88.2 |
| C-H | CC(C)CC(=O)C=C[CH]Cc1ccccc1 + hydrogen atom ([H]) | 85.0 |
| C-C | [CH2]C(C)C + O=[C]C=CCCc1ccccc1 | 84.5 |
| C-C | isopropyl radical (C[CH]C) + [CH2]C(=O)C=CCCc1ccccc1 | 84.0 |
| C-C | [CH2]C=CC(=O)CC(C)C + benzyl radical ([CH2]c1ccccc1) | 61.4 |

**CC(C)CC(=O)C=CCN**

| bond | radicals formed | bond dissociation enthalpy (kcal/mol) |
| --- | --- | --- |
| C-H | CC(C)CC(=O)[C]=CCN + hydrogen atom ([H]) | 109.5 |
| C-H | CC(C)CC(=O)C=[C]CN + hydrogen atom ([H]) | 107.2 |
| C-H | [CH2]C(C)CC(=O)C=CCN + hydrogen atom ([H]) | 101.9 |
| N-H | CC(C)CC(=O)C=CC[NH] + hydrogen atom ([H]) | 101.3 |
| C-H | C[C](C)CC(=O)C=CCN + hydrogen atom ([H]) | 96.6 |
| C-C | CC(C)C[C]=O + [CH]=CCN | 96.6 |
| C-C | [CH]=CC(=O)CC(C)C + [CH2]N | 93.9 |
| C-H | CC(C)[CH]C(=O)C=CCN + hydrogen atom ([H]) | 91.5 |
| C-C | methyl radical ([CH3]) + C[CH]CC(=O)C=CCN | 88.4 |
| C-C | [CH2]C(C)C + NCC=C[C]=O | 83.5 |
| C-C | isopropyl radical (C[CH]C) + [CH2]C(=O)C=CCN | 82.2 |
| C-H | CC(C)CC(=O)C=C[CH]N + hydrogen atom ([H]) | 72.6 |
| C-N | [CH2]C=CC(=O)CC(C)C + amino radical ([NH2]) | 68.3 |

**CC(C)CC(=O)C=CCN(C)C**

| bond | radicals formed | bond dissociation enthalpy (kcal/mol) |
| --- | --- | --- |
| C-H | CC(C)CC(=O)[C]=CCN(C)C + hydrogen atom ([H]) | 109.0 |
| C-H | CC(C)CC(=O)C=[C]CN(C)C + hydrogen atom ([H]) | 108.7 |
| C-H | [CH2]C(C)CC(=O)C=CCN(C)C + hydrogen atom ([H]) | 101.9 |
| C-H | C[C](C)CC(=O)C=CCN(C)C + hydrogen atom ([H]) | 96.9 |
| C-C | CC(C)C[C]=O + [CH]=CCN(C)C | 96.5 |
| C-H | [CH2]N(C)CC=CC(=O)CC(C)C + hydrogen atom ([H]) | 93.1 |
| C-C | [CH]=CC(=O)CC(C)C + [CH2]N(C)C | 93.1 |
| C-H | CC(C)[CH]C(=O)C=CCN(C)C + hydrogen atom ([H]) | 92.4 |
| C-C | methyl radical ([CH3]) + C[CH]CC(=O)C=CCN(C)C | 88.7 |
| C-C | [CH2]C(C)C + CN(C)CC=C[C]=O | 83.8 |
| C-C | isopropyl radical (C[CH]C) + [CH2]C(=O)C=CCN(C)C | 82.5 |
| C-N | C[N]CC=CC(=O)CC(C)C + methyl radical ([CH3]) | 78.8 |
| C-H | CC(C)CC(=O)C=C[CH]N(C)C + hydrogen atom ([H]) | 72.3 |
| C-N | [CH2]C=CC(=O)CC(C)C + C[N]C | 62.3 |

**CC(C)CC(=O)C=CCO**

| bond | radicals formed | bond dissociation enthalpy (kcal/mol) |
| --- | --- | --- |
| C-H | CC(C)CC(=O)[C]=CCO + hydrogen atom ([H]) | 108.9 |
| C-H | CC(C)CC(=O)C=[C]CO + hydrogen atom ([H]) | 106.1 |
| O-H | CC(C)CC(=O)C=CC[O] + hydrogen atom ([H]) | 105.3 |
| C-H | [CH2]C(C)CC(=O)C=CCO + hydrogen atom ([H]) | 102.3 |
| C-C | [CH]=CC(=O)CC(C)C + [CH2]O | 97.6 |
| C-H | C[C](C)CC(=O)C=CCO + hydrogen atom ([H]) | 96.9 |
| C-C | CC(C)C[C]=O + [CH]=CCO | 96.3 |
| C-H | CC(C)[CH]C(=O)C=CCO + hydrogen atom ([H]) | 91.4 |
| C-C | methyl radical ([CH3]) + C[CH]CC(=O)C=CCO | 88.4 |
| C-C | [CH2]C(C)C + O=[C]C=CCO | 83.9 |
| C-C | isopropyl radical (C[CH]C) + [CH2]C(=O)C=CCO | 82.4 |
| C-O | [CH2]C=CC(=O)CC(C)C + hydroxyl radical ([OH]) | 76.3 |
| C-H | CC(C)CC(=O)C=C[CH]O + hydrogen atom ([H]) | 67.5 |

**CC(C)CC(=O)C=CCS**

| bond | radicals formed | bond dissociation enthalpy (kcal/mol) |
| --- | --- | --- |
| C-H | CC(C)CC(=O)[C]=CCS + hydrogen atom ([H]) | 109.7 |
| C-H | CC(C)CC(=O)C=[C]CS + hydrogen atom ([H]) | 107.9 |
| C-H | [CH2]C(C)CC(=O)C=CCS + hydrogen atom ([H]) | 101.9 |
| C-H | C[C](C)CC(=O)C=CCS + hydrogen atom ([H]) | 96.6 |
| C-C | CC(C)C[C]=O + [CH]=CCS | 96.4 |
| C-C | [CH]=CC(=O)CC(C)C + [CH2]S | 95.0 |
| C-H | CC(C)[CH]C(=O)C=CCS + hydrogen atom ([H]) | 92.4 |
| C-C | methyl radical ([CH3]) + C[CH]CC(=O)C=CCS | 88.3 |
| S-H | CC(C)CC(=O)C=CC[S] + hydrogen atom ([H]) | 87.8 |
| C-C | [CH2]C(C)C + O=[C]C=CCS | 84.0 |
| C-C | isopropyl radical (C[CH]C) + [CH2]C(=O)C=CCS | 82.9 |
| C-H | CC(C)CC(=O)C=C[CH]S + hydrogen atom ([H]) | 79.2 |
| C-S | [CH2]C=CC(=O)CC(C)C + sulfanyl radical ([SH]) | 57.4 |

**CC(C)CC(=O)C=CCS(C)(=O)=O**

| bond | radicals formed | bond dissociation enthalpy (kcal/mol) |
| --- | --- | --- |
| C-H | CC(C)CC(=O)[C]=CCS(C)(=O)=O + hydrogen atom ([H]) | 108.8 |
| C-H | CC(C)CC(=O)C=[C]CS(C)(=O)=O + hydrogen atom ([H]) | 108.8 |
| C-H | [CH2]S(=O)(=O)CC=CC(=O)CC(C)C + hydrogen atom ([H]) | 104.5 |
| C-C | [CH]=CC(=O)CC(C)C + [CH2]S(C)(=O)=O | 104.2 |
| C-H | [CH2]C(C)CC(=O)C=CCS(C)(=O)=O + hydrogen atom ([H]) | 101.9 |
| C-H | C[C](C)CC(=O)C=CCS(C)(=O)=O + hydrogen atom ([H]) | 96.5 |
| C-C | CC(C)C[C]=O + [CH]=CCS(C)(=O)=O | 96.2 |
| C-H | CC(C)[CH]C(=O)C=CCS(C)(=O)=O + hydrogen atom ([H]) | 91.0 |
| C-C | methyl radical ([CH3]) + C[CH]CC(=O)C=CCS(C)(=O)=O | 88.4 |
| C-H | CC(C)CC(=O)C=C[CH]S(C)(=O)=O + hydrogen atom ([H]) | 86.7 |
| C-C | [CH2]C(C)C + CS(=O)(=O)CC=C[C]=O | 85.1 |
| C-C | isopropyl radical (C[CH]C) + [CH2]C(=O)C=CCS(C)(=O)=O | 82.1 |
| C-S | CC(C)CC(=O)C=CC[S](=O)=O + methyl radical ([CH3]) | 73.0 |
| C-S | [CH2]C=CC(=O)CC(C)C + C[S](=O)=O | 54.7 |

**CC(C)CC(=O)C=CC[N+](=O)[O-]**

| bond | radicals formed | bond dissociation enthalpy (kcal/mol) |
| --- | --- | --- |
| C-H | CC(C)CC(=O)C=[C]C[N+](=O)[O-] + hydrogen atom ([H]) | 110.2 |
| C-H | CC(C)CC(=O)[C]=CC[N+](=O)[O-] + hydrogen atom ([H]) | 109.6 |
| C-H | [CH2]C(C)CC(=O)C=CC[N+](=O)[O-] + hydrogen atom ([H]) | 101.9 |
| C-C | [CH]=CC(=O)CC(C)C + [CH2][N+](=O)[O-] | 99.8 |
| C-H | C[C](C)CC(=O)C=CC[N+](=O)[O-] + hydrogen atom ([H]) | 97.2 |
| C-C | CC(C)C[C]=O + [CH]=CC[N+](=O)[O-] | 96.0 |
| C-H | CC(C)[CH]C(=O)C=CC[N+](=O)[O-] + hydrogen atom ([H]) | 91.2 |
| C-C | methyl radical ([CH3]) + C[CH]CC(=O)C=CC[N+](=O)[O-] | 88.4 |
| C-C | [CH2]C(C)C + O=[C]C=CC[N+](=O)[O-] | 85.4 |
| C-H | CC(C)CC(=O)C=C[CH][N+](=O)[O-] + hydrogen atom ([H]) | 83.0 |
| C-C | isopropyl radical (C[CH]C) + [CH2]C(=O)C=CC[N+](=O)[O-] | 82.2 |
| C-N | [CH2]C=CC(=O)CC(C)C + O=[N+][O-] | 42.1 |